Computed vibrations (isolated molecules, harmonic)

COC(=O)[C@@H]1C[C@@H]1Nc1ccnc2c(OC)cncc12, C14H15N3O3:

Frequencies (harmonic, cm-1): 19, 26, 51, 71, 94, 112, 133, 164, 173, 187, 194, 223, 235, 270, 274, 310, 314, 346, 378, 428, 461, 478, 492, 502, 525, 560, 574, 628, 637, 682, 706, 730, 787, 807, 815, 819, 840, 850, 873, 876, 891, 921, 945, 965, 982, 1019, 1068, 1073, 1088, 1105, 1124, 1133, 1163, 1182, 1184, 1187, 1210, 1216, 1234, 1246, 1258, 1274, 1294, 1328, 1359, 1381, 1404, 1425, 1428, 1453, 1468, 1480, 1484, 1494, 1497, 1507, 1507, 1516, 1535, 1564, 1619, 1626, 1655, 1773, 3022, 3066, 3091, 3148, 3150, 3157, 3159, 3160, 3167, 3183, 3211, 3211, 3216, 3249, 3622
Zero-point energy: 734.0 kJ/mol
Entropy at 298.15 K (vibrations below 60 cm^-1 counted as 60): 565.4 J/(mol K)
Rotational constants (GHz): 0.652, 0.209, 0.196

COC(=O)[C@@H]1C[C@@H]1OC(F)(F)F, C6H7F3O3:

Frequencies (harmonic, cm-1): 40, 49, 78, 129, 144, 161, 203, 226, 317, 370, 381, 435, 444, 510, 598, 635, 666, 696, 796, 819, 841, 856, 926, 990, 1032, 1079, 1084, 1108, 1138, 1178, 1186, 1197, 1210, 1233, 1244, 1282, 1320, 1415, 1427, 1480, 1496, 1499, 1508, 1798, 3067, 3150, 3158, 3182, 3192, 3211, 3261
Zero-point energy: 355.6 kJ/mol
Entropy at 298.15 K (vibrations below 60 cm^-1 counted as 60): 444.7 J/(mol K)
Rotational constants (GHz): 1.424, 0.712, 0.579